Bond dissociation enthalpies of CSc1cc(N)ccn1, calculated (isolated molecules, 298.15 K, from a machine-learned potential, ±2 kJ/mol):

| bond | radicals formed | bond dissociation enthalpy (kJ/mol) |
| --- | --- | --- |
| C-S | [CH3] + Nc1ccnc([S])c1 | 309 |
| C-S | C[S] + Nc1c[c]ncc1 | 353 |
| C-N | CSc1c[c]ccn1 + [NH2] | 444 |
| C-H | [CH2]Sc1cc(N)ccn1 + [H] | 396 |
| C-H | CSc1[c]c(N)ccn1 + [H] | 478 |
| N-H | CSc1cc([NH])ccn1 + [H] | 404 |
| C-H | CSc1cc(N)[c]cn1 + [H] | 479 |
| C-H | CSc1cc(N)c[c]n1 + [H] | 450 |